Reaction energies, computed (isolated molecules, 298.15 K, machine-learned potential, ±2 kJ/mol)

reaction                                                   type                                                ΔH (kJ/mol)  ΔG (kJ/mol)
C=CC(=C)C(=C)C + [H][H] → C=CC(C)C(=C)C                    hydrogenation of the C=C bond                       -107         -71
C=CC(=C)C(=C)C + C → C=CC(=C)C=C + CC                      exchange of groups with methane                     20           17
CC#CNC(=S)NC#N + O → CC#CNC(=S)NC(N)=O                     addition of water to the C≡N bond                   -154         -105
CC#CNC(=S)NC#N + [H][H] → CC=CNC(=S)NC#N                   hydrogenation of the C#C bond to C=C                -205         -165
COC=CB(O)O + BrBr → COC(Br)C(Br)B(O)O                      addition of bromine to the C=C bond                 -107         -60
COC=CB(O)O + Cl → COCC(Cl)B(O)O                            addition of hydrogen chloride to the C=C bond       -29          14
O=NOCC(O)CF + O → OCC(O)CF + O=NO                          hydrolysis of the nitrite                           13           11
O=NOCC(O)CF + C → CC(O)CF + CON=O                          exchange of groups with methane                     15           5
Nc1cccs1 + O[N+](=O)[O-] → Nc1cc([N+](=O)[O-])cs1 + O      nitration of the aromatic ring with nitric acid     -125         -120
Nc1cccs1 + O[N+](=O)[O-] → Nc1sccc1[N+](=O)[O-] + O        nitration of the aromatic ring with nitric acid     -146         -138
C#CCC(=O)C[N+](=O)[O-] + C#N → C#CCC(O)(C#N)C[N+](=O)[O-]  addition of hydrogen cyanide to the carbonyl group  -55          -5
C#CCC(=O)C[N+](=O)[O-] + CO → C#CCC(O)(C[N+](=O)[O-])OC    addition of methanol to the carbonyl group          -63          -6